# Bond strengths (computed, isolated molecules, 298.15 K, some bonds left out, ±0.02 eV)

## O=C1OC(F)CC1C1CC1

bond,radicals formed,bond dissociation enthalpy (eV)
C-H,O=C1OC(F)C[C]1C1CC1 + [H],3.818
C-C,O=C1[CH]CC(F)O1 + [CH]1CC1,4.078
C-H,O=C1OC(F)[CH]C1C1CC1 + [H],4.396
C-H,O=C1O[C](F)CC1C1CC1 + [H],4.416
C-H,O=C1OC(F)CC1[C]1CC1 + [H],4.593
C-H,O=C1OC(F)CC1C1[CH]C1 + [H],4.721
C-F,O=C1O[CH]CC1C1CC1 + [F],5.115

## O=C(O)NS

bond,radicals formed,bond dissociation enthalpy (eV)
N-S,[NH]C(=O)O + [SH],3.129
S-H,O=C(O)N[S] + [H],3.204
C-N,O=[C]O + [NH]S,3.534
N-H,O=C(O)[N]S + [H],3.807
C-O,O=[C]NS + [OH],4.634

## CSc1cocc1N(C)C

bond,radicals formed,bond dissociation enthalpy (eV)
C-S,[CH3] + CN(C)c1cocc1[S],2.812
C-N,C[N]c1cocc1SC + [CH3],2.998
C-H,[CH2]N(C)c1cocc1SC + [H],4.021
C-S,C[S] + CN(C)c1[c]coc1,4.039
C-H,[CH2]Sc1cocc1N(C)C + [H],4.128
C-N,CSc1[c]coc1 + C[N]C,4.421
C-H,CSc1co[c]c1N(C)C + [H],5.126
C-H,CSc1[c]occ1N(C)C + [H],5.203

## CC(N)C(=O)OCC(F)(F)F

bond,radicals formed,bond dissociation enthalpy (eV)
C-C,[CH3] + N[CH]C(=O)OCC(F)(F)F,3.056
C-H,C[C](N)C(=O)OCC(F)(F)F + [H],3.386
C-N,C[CH]C(=O)OCC(F)(F)F + [NH2],3.460
C-C,C[CH]N + O=[C]OCC(F)(F)F,3.820
C-C,[CH2]OC(=O)C(C)N + F[C](F)F,4.182
C-O,CC(N)[C]=O + [O]CC(F)(F)F,4.299
C-H,CC(N)C(=O)O[CH]C(F)(F)F + [H],4.331
N-H,CC([NH])C(=O)OCC(F)(F)F + [H],4.408
C-H,[CH2]C(N)C(=O)OCC(F)(F)F + [H],4.450
C-F,CC(N)C(=O)OC[C](F)F + [F],5.510

## COC(=O)CC(=O)C(C)=O

bond,radicals formed,bond dissociation enthalpy (eV)
C-C,COC(=O)C[C]=O + C[C]=O,3.263
C-C,[CH2]C(=O)OC + CC(=O)[C]=O,3.439
C-C,COC(=O)CC(=O)[C]=O + [CH3],3.660
C-C,CO[C]=O + [CH2]C(=O)C(C)=O,3.709
C-O,[CH3] + CC(=O)C(=O)CC([O])=O,3.901
C-H,COC(=O)[CH]C(=O)C(C)=O + [H],4.132
C-H,[CH2]C(=O)C(=O)CC(=O)OC + [H],4.143
C-H,[CH2]OC(=O)CC(=O)C(C)=O + [H],4.341
C-O,C[O] + CC(=O)C(=O)C[C]=O,4.384

## Cc1ccc(CC(O)C(O)c2ccco2)cc1

bond,radicals formed,bond dissociation enthalpy (eV)
C-C,Cc1ccc(C[CH]O)cc1 + O[CH]c1ccco1,3.099
C-C,[CH2]c1ccc(C)cc1 + O[CH]C(O)c1ccco1,3.287
C-H,Cc1ccc(CC(O)[C](O)c2ccco2)cc1 + [H],3.545
C-O,Cc1ccc(CC(O)[CH]c2ccco2)cc1 + [OH],3.547
C-H,[CH2]c1ccc(CC(O)C(O)c2ccco2)cc1 + [H],3.884
C-H,Cc1ccc([CH]C(O)C(O)c2ccco2)cc1 + [H],3.884
C-H,Cc1ccc(C[C](O)C(O)c2ccco2)cc1 + [H],4.068
C-O,Cc1ccc(C[CH]C(O)c2ccco2)cc1 + [OH],4.256
C-C,[CH3] + OC(Cc1cc[c]cc1)C(O)c1ccco1,4.485
C-C,Cc1cc[c]cc1 + [CH2]C(O)C(O)c1ccco1,4.546
O-H,Cc1ccc(CC(O)C([O])c2ccco2)cc1 + [H],4.594
C-C,Cc1ccc(CC(O)[CH]O)cc1 + [c]1ccco1,4.665
O-H,Cc1ccc(CC([O])C(O)c2ccco2)cc1 + [H],4.672
C-H,Cc1[c]cc(CC(O)C(O)c2ccco2)cc1 + [H],4.875
C-H,Cc1c[c]c(CC(O)C(O)c2ccco2)cc1 + [H],4.883
C-H,Cc1ccc(CC(O)C(O)c2c[c]co2)cc1 + [H],5.191
C-H,Cc1ccc(CC(O)C(O)c2cc[c]o2)cc1 + [H],5.199
C-H,Cc1ccc(CC(O)C(O)c2[c]cco2)cc1 + [H],5.236